# Conformers (computed, isolated molecules, atoms numbered as in the SMILES, hydrogens last, ±0.004 eV)

## Cc1c(C#N)cc2cccc(NN)c2c1/N=C/c1cn[nH]n1

{"conformer": "1", "shape": "C10-C11-N12-N13 20°; C11-N12-N13-H31 38°; C14-C15-N16-C17 -118°; N16-C17-C18-C19 -1°; hydrogen bond N12-H···N16 1.94 Å", "relative_energy_ev": 0.000}
{"conformer": "2", "shape": "C10-C11-N12-N13 -24°; C11-N12-N13-H31 142°; C14-C15-N16-C17 -121°; N16-C17-C18-C19 4°; hydrogen bond N12-H···N16 1.88 Å", "relative_energy_ev": 0.067}
{"conformer": "3", "shape": "C10-C11-N12-N13 -17°; C11-N12-N13-H31 -95°; C14-C15-N16-C17 121°; N16-C17-C18-C19 -175°; hydrogen bond N12-H···N16 1.92 Å", "relative_energy_ev": 0.122}
{"conformer": "4", "shape": "C10-C11-N12-N13 -21°; C11-N12-N13-H31 -103°; C14-C15-N16-C17 -124°; N16-C17-C18-C19 172°; hydrogen bond N12-H···N16 1.87 Å", "relative_energy_ev": 0.147}

## Cc1c(C#N)cc2cccc(NN)c2c1/N=C\c1cn[nH]n1

{"conformer": "1", "shape": "C10-C11-N12-N13 20°; C11-N12-N13-H31 37°; C14-C15-N16-C17 -99°; N16-C17-C18-C19 6°; hydrogen bond N12-H···N16 2.00 Å", "relative_energy_ev": 0.000}
{"conformer": "2", "shape": "C10-C11-N12-N13 19°; C11-N12-N13-H31 92°; C14-C15-N16-C17 -99°; N16-C17-C18-C19 7°; hydrogen bond N12-H···N16 2.00 Å", "relative_energy_ev": 0.032}
{"conformer": "3", "shape": "C10-C11-N12-N13 -24°; C11-N12-N13-H31 -100°; C14-C15-N16-C17 -103°; N16-C17-C18-C19 9°; hydrogen bond N12-H···N16 1.92 Å", "relative_energy_ev": 0.078}
{"conformer": "4", "shape": "C10-C11-N12-N13 -20°; C11-N12-N13-H31 -42°; C14-C15-N16-C17 -108°; N16-C17-C18-C19 -171°; hydrogen bond N12-H···N16 1.93 Å", "relative_energy_ev": 0.171}

## Cc1c(C(=O)C/C=N\O)ccc2ccccc12

{"conformer": "1", "shape": "C2-C3-C4-O5 32°; C3-C4-C6-C7 164°; C4-C6-C7-N8 -178°; C7-N8-O9-H24 180°", "relative_energy_ev": 0.000}
{"conformer": "2", "shape": "C2-C3-C4-O5 -32°; C3-C4-C6-C7 102°; C4-C6-C7-N8 -125°; C7-N8-O9-H24 -179°", "relative_energy_ev": 0.005}
{"conformer": "3", "shape": "C2-C3-C4-O5 45°; C3-C4-C6-C7 -173°; C4-C6-C7-N8 179°; C7-N8-O9-H24 -180°", "relative_energy_ev": 0.013}
{"conformer": "4", "shape": "C2-C3-C4-O5 32°; C3-C4-C6-C7 51°; C4-C6-C7-N8 -125°; C7-N8-O9-H24 -180°", "relative_energy_ev": 0.021}